# Bond strengths (computed, gas phase, 298.15 K, ±2 kJ/mol)

## CC(=O)NC1CC(CO)OC1=O

bond  radicals formed                                      bond dissociation enthalpy (kJ/mol)
N-H   CC(=O)[N]C1CC(CO)OC1=O + hydrogen atom ([H])         453
O-H   CC(=O)NC1CC(C[O])OC1=O + hydrogen atom ([H])         450
C-H   CC(=O)NC1[CH]C(CO)OC1=O + hydrogen atom ([H])        422
C-H   [CH2]C(=O)NC1CC(CO)OC1=O + hydrogen atom ([H])       412
C-H   CC(=O)NC1C[C](CO)OC1=O + hydrogen atom ([H])         410
C-N   acetyl radical (C[C]=O) + [NH]C1CC(CO)OC1=O          407
C-O   [CH2]C1CC(NC(C)=O)C(=O)O1 + hydroxyl radical ([OH])  402
C-H   CC(=O)NC1CC([CH]O)OC1=O + hydrogen atom ([H])        401
C-N   CC([NH])=O + O=C1[CH]CC(CO)O1                        381
C-C   methyl radical ([CH3]) + O=[C]NC1CC(CO)OC1=O         376
C-C   CC(=O)NC1C[CH]OC1=O + [CH2]O                         369
C-H   CC(=O)N[C]1CC(CO)OC1=O + hydrogen atom ([H])         352

## O=CCC(=O)C=CCBr

bond  radicals formed                             bond dissociation enthalpy (kJ/mol)
C-H   O=CCC(=O)[C]=CCBr + hydrogen atom ([H])     465
C-H   O=CCC(=O)C=[C]CBr + hydrogen atom ([H])     458
C-C   [CH]=CC(=O)CC=O + [CH2]Br                   422
C-C   O=[C]CC=O + [CH]=CCBr                       407
C-H   O=C[CH]C(=O)C=CCBr + hydrogen atom ([H])    377
C-H   O=[C]CC(=O)C=CCBr + hydrogen atom ([H])     375
C-H   O=CCC(=O)C=C[CH]Br + hydrogen atom ([H])    347
C-C   formyl radical ([CH]=O) + [CH2]C(=O)C=CCBr  319
C-C   [CH2]C=O + O=[C]C=CCBr                      316
C-Br  [CH2]C=CC(=O)CC=O + bromine atom ([Br])     220

## C=CCOC(=O)NC

bond  radicals formed                          bond dissociation enthalpy (kJ/mol)
C-H   [CH]=CCOC(=O)NC + hydrogen atom ([H])    465
C-H   C=[C]COC(=O)NC + hydrogen atom ([H])     460
N-H   C=CCOC(=O)[N]C + hydrogen atom ([H])     450
C-N   C=CCO[C]=O + C[NH]                       424
C-O   C=CC[O] + CN[C]=O                        416
C-C   vinyl radical ([CH]=C) + [CH2]OC(=O)NC   415
C-N   C=CCOC([NH])=O + methyl radical ([CH3])  398
C-H   [CH2]NC(=O)OCC=C + hydrogen atom ([H])   394
C-H   C=C[CH]OC(=O)NC + hydrogen atom ([H])    346
C-O   allyl radical ([CH2]C=C) + CNC([O])=O    309

## C[Si](C)(C)C1CCCNC1OCc1cnsn1

bond  radicals formed                                         bond dissociation enthalpy (kJ/mol)
C-H   C[Si](C)(C)C1CCCNC1OCc1[c]nsn1 + hydrogen atom ([H])    474
C-C   [CH2]OC1NCCCC1[Si](C)(C)C + [c]1cnsn1                   424
C-H   [CH2][Si](C)(C)C1CCCNC1OCc1cnsn1 + hydrogen atom ([H])  423
C-H   C[Si](C)(C)C1C[CH]CNC1OCc1cnsn1 + hydrogen atom ([H])   421
C-H   C[Si](C)(C)C1[CH]CCNC1OCc1cnsn1 + hydrogen atom ([H])   413
C-H   C[Si](C)(C)[C]1CCCNC1OCc1cnsn1 + hydrogen atom ([H])    406
C-H   C[Si](C)(C)C1CCCN[C]1OCc1cnsn1 + hydrogen atom ([H])    401
N-H   C[Si](C)(C)C1CCC[N]C1OCc1cnsn1 + hydrogen atom ([H])    399
C-H   C[Si](C)(C)C1CC[CH]NC1OCc1cnsn1 + hydrogen atom ([H])   391
C-Si  methyl radical ([CH3]) + C[Si](C)C1CCCNC1OCc1cnsn1      391
C-Si  C[Si](C)C + [CH]1CCCNC1OCc1cnsn1                        379
C-O   C[Si](C)(C)C1[CH]NCCC1 + [O]Cc1cnsn1                    361
C-H   C[Si](C)(C)C1CCCNC1O[CH]c1cnsn1 + hydrogen atom ([H])   358
C-O   C[Si](C)(C)C1CCCNC1[O] + [CH2]c1cnsn1                   314

## O=P(O)(O)OC=COc1ccccc1

bond  radicals formed                                   bond dissociation enthalpy (kJ/mol)
O-P   O=[P](O)OC=COc1ccccc1 + hydroxyl radical ([OH])   525
C-H   O=P(O)(O)OC=COc1[c]cccc1 + hydrogen atom ([H])    480
C-H   O=P(O)(O)OC=COc1cc[c]cc1 + hydrogen atom ([H])    475
C-H   O=P(O)(O)OC=COc1c[c]ccc1 + hydrogen atom ([H])    473
C-H   O=P(O)(O)O[C]=COc1ccccc1 + hydrogen atom ([H])    472
C-H   O=P(O)(O)OC=[C]Oc1ccccc1 + hydrogen atom ([H])    468
C-O   [O]P(=O)(O)O + [CH]=COc1ccccc1                    445
O-H   [O]P(=O)(O)OC=COc1ccccc1 + hydrogen atom ([H])    418
O-P   O=[P](O)O + [O]C=COc1ccccc1                       348
C-O   [CH]=COP(=O)(O)O + phenoxy radical ([O]c1ccccc1)  342
C-O   [O]C=COP(=O)(O)O + phenyl radical ([c]1ccccc1)    300

## Oc1csc(Br)n1

bond  radicals formed                        bond dissociation enthalpy (kJ/mol)
C-H   Oc1[c]sc(Br)n1 + hydrogen atom ([H])   504
C-O   hydroxyl radical ([OH]) + Brc1n[c]cs1  483
O-H   [O]c1csc(Br)n1 + hydrogen atom ([H])   353
C-Br  Oc1cs[c]n1 + bromine atom ([Br])       331

## COc1ccc(C(C)C)cc1

bond  radicals formed                              bond dissociation enthalpy (kJ/mol)
C-H   COc1[c]cc(C(C)C)cc1 + hydrogen atom ([H])    470
C-H   COc1c[c]c(C(C)C)cc1 + hydrogen atom ([H])    468
C-O   methoxy radical (C[O]) + CC(C)c1cc[c]cc1     425
C-H   [CH2]C(C)c1ccc(OC)cc1 + hydrogen atom ([H])  425
C-C   COc1cc[c]cc1 + isopropyl radical (C[CH]C)    424
C-H   [CH2]Oc1ccc(C(C)C)cc1 + hydrogen atom ([H])  407
C-H   COc1ccc([C](C)C)cc1 + hydrogen atom ([H])    363
C-C   C[CH]c1ccc(OC)cc1 + methyl radical ([CH3])   319
C-O   methyl radical ([CH3]) + CC(C)c1ccc([O])cc1  266

## O=CCNC(=O)OCBr

bond  radicals formed                            bond dissociation enthalpy (kJ/mol)
N-H   O=CC[N]C(=O)OCBr + hydrogen atom ([H])     459
C-N   [NH]CC=O + O=[C]OCBr                       430
C-H   O=CCNC(=O)O[CH]Br + hydrogen atom ([H])    412
C-O   O=[C]NCC=O + [O]CBr                        400
C-H   O=[C]CNC(=O)OCBr + hydrogen atom ([H])     377
C-N   [CH2]C=O + [NH]C(=O)OCBr                   376
C-O   [O]C(=O)NCC=O + [CH2]Br                    362
C-H   O=C[CH]NC(=O)OCBr + hydrogen atom ([H])    341
C-C   formyl radical ([CH]=O) + [CH2]NC(=O)OCBr  321
C-Br  [CH2]OC(=O)NCC=O + bromine atom ([Br])     282